Geometry, calculated (isolated molecules, Å, at the energy minimum)

16
C6H9Cl
H 0.8823 1.2299 -1.6586
H 1.7752 0.0096 3.1379
C -0.0577 0.2531 0.1603
C -0.9022 -0.1786 -1.7745
H -0.9454 -0.8847 -2.5997
H -2.1530 -0.6125 0.0779
C 1.1059 0.4076 2.3924
C 0.4878 0.2858 -1.2907
H -0.4986 1.2163 0.4121
H -0.8301 -1.7487 -0.2556
H -1.5449 0.6713 -1.9976
H 1.3465 -1.1585 1.0903
Cl 0.4168 1.9280 2.8477
H 1.2340 -0.4960 -1.4354
C -1.1582 -0.7131 -0.3497
C 0.8417 -0.2095 1.2432
SMILES: Cl/C=C\C1CCC1

24
C10H12FN
H -4.0820 -0.8075 0.4745
F -2.6055 -1.5640 1.5962
C 1.7843 0.5425 -1.2349
C 0.0192 -0.1201 0.2576
H 2.6883 0.2968 -1.7736
H 1.2207 -2.3858 0.3949
C 0.1070 2.1380 -0.5663
C -0.5372 1.1633 0.1996
H 1.7400 2.5872 -1.8789
N 3.1885 -1.8081 -0.2622
C -2.8261 0.7704 1.1819
H -2.4589 -0.7814 -0.2510
H -0.4326 -0.8689 0.8956
H -1.7641 2.5491 1.3247
C -3.0281 -0.6113 0.6604
H 1.5070 -2.3493 -1.3380
H -3.6298 1.1904 1.7726
C 1.2544 1.8258 -1.2846
H -0.2994 3.1405 -0.6012
C 1.7333 -1.8360 -0.4012
H 3.4411 -1.4167 0.6360
C -1.7486 1.5328 0.9461
C 1.1687 -0.4396 -0.4586
H 3.5596 -2.7481 -0.2896
SMILES: NCc1cccc(/C=C\CF)c1

22
C11H7ClN2O
O -0.5928 -1.9469 1.8787
H 0.5562 2.9623 -2.6618
H 0.6144 -1.5543 -1.1155
C -0.1390 1.1196 0.1113
H 0.4736 0.6196 -1.8895
C 0.1916 -1.4541 -0.1328
H -0.6564 4.2927 1.2170
Cl 0.0000 5.3920 -1.3115
N 1.1232 -4.6760 -1.5730
C -0.4556 2.1653 0.9829
C 0.2763 2.7304 -1.6453
H 0.7041 -4.2625 1.5220
C -0.2008 -0.2734 0.5682
C 0.2280 1.4151 -1.2004
H -0.7386 1.9387 2.0005
C -0.0472 3.7525 -0.7652
C -0.0812 -2.4452 0.7429
H -0.9032 -4.4066 0.8253
C 0.6569 -4.3592 -0.5648
C -0.4117 3.4806 0.5490
C 0.0690 -3.9288 0.7012
N -0.6669 -0.5615 1.7609
SMILES: N#CCc1cc(-c2ccc(Cl)cc2)no1

16
C4H7BrO2S2
H 1.5254 0.3133 -1.9752
S 1.3271 -1.2515 0.3841
O -1.0658 -1.1001 -0.7156
H -1.7835 1.7226 -0.5220
C 0.3436 -2.4241 1.2966
H -0.1902 0.5410 -2.4392
H 1.0098 -3.1501 1.7464
H -0.8649 1.1424 0.9055
C 0.5084 0.4478 -1.6094
C 0.0646 -0.6731 -0.7166
H -0.3811 -2.8871 0.6367
Br -0.6691 -1.6139 2.7453
O 1.6761 2.0320 0.2142
C -0.9625 1.9314 0.1617
S 0.5706 2.0782 -0.7633
H -1.1085 2.8911 0.6506
SMILES: C[S@@](=O)CC(=O)SCBr

14
C2H9BSSi
H -2.0875 1.3926 -1.5333
S 1.9597 0.8711 0.3616
H 1.5605 -1.2353 1.4769
H 0.3430 -0.0157 1.9251
H -1.7360 0.9066 0.7878
C -0.2331 -0.5832 -0.9799
H -2.9659 -0.6285 -0.5823
Si -1.8292 0.3131 -0.5619
H -0.1121 -1.3720 -0.2353
B 0.9341 0.4399 -1.0167
H 1.1803 1.0714 -1.9959
C 1.3952 -0.1890 1.7172
H 1.9802 0.0722 2.5942
H -0.3894 -1.0431 -1.9575
SMILES: CSBC[SiH3]

20
C5H7F3N2O3
O 0.9600 0.4790 1.1756
C -0.3624 -0.0895 1.3652
H -0.3580 -1.7932 -2.4018
H -0.9493 -1.8569 2.0815
H -1.5731 -0.5587 -2.6273
H -1.0374 0.7502 1.5517
C 0.3369 -0.0549 -3.4057
H -0.6621 -0.7354 3.2702
F 0.9962 1.3116 3.2419
N -0.3666 -1.0837 2.3731
N -0.2191 -0.1795 -1.0683
F 0.4940 2.6095 1.6132
C -0.5227 -0.7122 -2.3651
C 1.2317 1.5402 1.9458
H 0.1686 -0.3943 -4.4395
O -1.5715 -1.6361 0.0053
H 0.5356 0.4838 -0.9946
F 2.5026 1.8556 1.7960
O 1.1608 0.7870 -3.1475
C -0.7640 -0.7226 0.0305
SMILES: N[C@@H](OC(F)(F)F)C(=O)NCC=O